# Heats of reaction (computed, gas phase, 298.15 K, ±0.8 kcal/mol)

reaction: type, reaction enthalpy (kcal/mol), ΔG (kcal/mol), log10 K
O=C1CCCN1S + chlorine (ClCl) → O=C1CCC(Cl)N1S + hydrogen chloride (Cl): chlorination of a saturated carbon, -33.4, -32.6, 23.9
O=C1CCCN1S + chlorine (ClCl) → O=C1CC(Cl)CN1S + hydrogen chloride (Cl): chlorination of a saturated carbon, -28.8, -28.3, 20.7
COc1ccc(-c2ccc(N)cc2)s1 + nitric acid (O[N+](=O)[O-]) → COc1ccc(-c2ccc(N)cc2[N+](=O)[O-])s1 + water (O): nitration of the aromatic ring with nitric acid, -25.9, -24.4, 17.9
COc1ccc(-c2ccc(N)cc2)s1 + nitric acid (O[N+](=O)[O-]) → COc1sc(-c2ccc(N)cc2)cc1[N+](=O)[O-] + water (O): nitration of the aromatic ring with nitric acid, -27.3, -25.9, 19.0
COc1ccc(-c2ccc(N)cc2)s1 + chlorine (ClCl) → COc1ccc(-c2ccc(N)c(Cl)c2)s1 + hydrogen chloride (Cl): chlorination of the aromatic ring, -30.6, -29.8, 21.9
COc1ccc(-c2ccc(N)cc2)s1 + chlorine (ClCl) → Nc1ccc(-c2ccc(OCCl)s2)cc1 + hydrogen chloride (Cl): chlorination of a saturated carbon, -29.5, -28.7, 21.0
COc1ccc(-c2ccc(N)cc2)s1 + chlorine (ClCl) → COc1ccc(-c2ccc(N)cc2Cl)s1 + hydrogen chloride (Cl): chlorination of the aromatic ring, -27.7, -26.9, 19.7
C=CC1CC(=O)N(C(F)(F)F)C1 + chlorine (ClCl) → C=CC1CN(C(F)(F)F)C(=O)C1Cl + hydrogen chloride (Cl): chlorination of a saturated carbon, -25.6, -24.8, 18.2
C=CC1CC(=O)N(C(F)(F)F)C1 + water (O) → CC(O)C1CC(=O)N(C(F)(F)F)C1: addition of water to the C=C bond, -12.6, -1.2, 0.9
C=CC1CC(=O)N(C(F)(F)F)C1 + methane (C) → ethylene (C=C) + CC1CC(=O)N(C(F)(F)F)C1: exchange of groups with methane, 4.6, 3.9, -2.8
C=CC1CC(=O)N(C(F)(F)F)C1 + 1,3-butadiene (C=CC=C) → O=C1CC(C2CC=CCC2)CN1C(F)(F)F: Diels-Alder reaction with 1,3-butadiene, -40.2, -25.1, 18.4
C=CC1CC(=O)N(C(F)(F)F)C1 + hydrogen bromide (Br) → O=C1CC(CCBr)CN1C(F)(F)F: addition of hydrogen bromide to the C=C bond, -16.8, -5.6, 4.1
C=CC1CC(=O)N(C(F)(F)F)C1 + hydrogen chloride (Cl) → O=C1CC(CCCl)CN1C(F)(F)F: addition of hydrogen chloride to the C=C bond, -14.6, -3.7, 2.7
C=CC1CC(=O)N(C(F)(F)F)C1 + chlorine (ClCl) → C=CC1CC(=O)N(C(F)(F)F)C1Cl + hydrogen chloride (Cl): chlorination of a saturated carbon, -30.4, -29.6, 21.7
C=CC1CC(=O)N(C(F)(F)F)C1 + bromine (BrBr) → O=C1CC(C(Br)CBr)CN1C(F)(F)F: addition of bromine to the C=C bond, -28.6, -16.5, 12.1